# Calculated heats of reaction (gas phase, 298.15 K, from a machine-learned potential, ±0.03 eV)

reaction: ΔH (eV)
CC(=O)OCNC(=O)CC(C)(C)CCl + Cl (hydrogen chloride) ⇌ CC(=O)OCNC(=O)CC(C)(C)C + ClCl (chlorine): 1.281
CC(=O)NCOC(C)=O + CC(C)(C)C (neopentane) ⇌ CC(=O)OCNC(=O)CC(C)(C)C + C (methane): -0.077
CC(=O)OCN + CC(C)(C)CC(=O)O ⇌ CC(=O)OCNC(=O)CC(C)(C)C + O (water): -0.210
CC(=O)OCNC(=O)C(Cl)C(C)(C)C + Cl (hydrogen chloride) ⇌ CC(=O)OCNC(=O)CC(C)(C)C + ClCl (chlorine): 1.243
CC (ethane) + O=COCNC(=O)CC(F)(F)F ⇌ CC(=O)OCNC(=O)CC(F)(F)F + C (methane): -0.461
CC(=O)OCNC(=O)C(Cl)C(F)(F)F + Cl (hydrogen chloride) ⇌ CC(=O)OCNC(=O)CC(F)(F)F + ClCl (chlorine): 0.980
CC(=O)O (acetic acid) + O=C(CC(F)(F)F)NCO ⇌ CC(=O)OCNC(=O)CC(F)(F)F + O (water): -0.110
CC(=O)OC(Cl)NC(=O)CC(F)(F)F + Cl (hydrogen chloride) ⇌ CC(=O)OCNC(=O)CC(F)(F)F + ClCl (chlorine): 1.122
CC (ethane) + O=COCNC(=O)CCO ⇌ CC(=O)OCNC(=O)CCO + C (methane): -0.550
CC(=O)OCN + O=C(O)CCO ⇌ CC(=O)OCNC(=O)CCO + O (water): -0.228
CC(=O)OCNC(=O)C(Cl)CO + Cl (hydrogen chloride) ⇌ CC(=O)OCNC(=O)CCO + ClCl (chlorine): 1.142
CC(=O)OCNC(=O)CC=O + [H][H] (hydrogen) ⇌ CC(=O)OCNC(=O)CCO: -0.911
CC(=O)OCNC(=O)CCc1cccc([N+](=O)[O-])c1 + O (water) ⇌ CC(=O)OCNC(=O)CCc1ccccc1 + O[N+](=O)[O-] (nitric acid): 1.230
CC(=O)OCNC(=O)CCc1ccccc1[N+](=O)[O-] + O (water) ⇌ CC(=O)OCNC(=O)CCc1ccccc1 + O[N+](=O)[O-] (nitric acid): 1.246
CC(=O)OCNC(=O)CCc1ccccc1Cl + Cl (hydrogen chloride) ⇌ CC(=O)OCNC(=O)CCc1ccccc1 + ClCl (chlorine): 1.209
CC(=O)OC(Cl)NC(=O)CCc1ccccc1 + Cl (hydrogen chloride) ⇌ CC(=O)OCNC(=O)CCc1ccccc1 + ClCl (chlorine): 1.102
CC(=O)OC(Cl)NC(=O)CCl + Cl (hydrogen chloride) ⇌ CC(=O)OCNC(=O)CCl + ClCl (chlorine): 1.132
CC(=O)OCN + O=C(O)CCl ⇌ CC(=O)OCNC(=O)CCl + O (water): -0.352
CC(=O)OCNC(=O)C(Cl)Cl + Cl (hydrogen chloride) ⇌ CC(=O)OCNC(=O)CCl + ClCl (chlorine): 1.016
CC(=O)O (acetic acid) + O=C(CCl)NCO ⇌ CC(=O)OCNC(=O)CCl + O (water): -0.101
CC(=O)OCNC(=O)C(F)Cl + Cl (hydrogen chloride) ⇌ CC(=O)OCNC(=O)CF + ClCl (chlorine): 1.049
O=C(CF)NCOC(=O)CCl + Cl (hydrogen chloride) ⇌ CC(=O)OCNC(=O)CF + ClCl (chlorine): 0.981
CC(=O)OCN + O=C(O)CF ⇌ CC(=O)OCNC(=O)CF + O (water): -0.363
CC (ethane) + O=COCNC(=O)CF ⇌ CC(=O)OCNC(=O)CF + C (methane): -0.453
O=C(CO)NCOC(=O)CCl + Cl (hydrogen chloride) ⇌ CC(=O)OCNC(=O)CO + ClCl (chlorine): 0.951
CC(=O)OC(Cl)NC(=O)CO + Cl (hydrogen chloride) ⇌ CC(=O)OCNC(=O)CO + ClCl (chlorine): 1.115
CC(=O)OCNC(=O)C=O + [H][H] (hydrogen) ⇌ CC(=O)OCNC(=O)CO: -0.946
CC(=O)OCNC=O + CCO (ethanol) ⇌ CC(=O)OCNC(=O)CO + C (methane): -0.418
CC(=O)O (acetic acid) + CC(=O)OCNC(=O)CO ⇌ CC(=O)OCNC(=O)COC(C)=O + O (water): -0.072
CC(=O)OCNC(=O)COC(=O)CCl + Cl (hydrogen chloride) ⇌ CC(=O)OCNC(=O)COC(C)=O + ClCl (chlorine): 0.883
CC(=O)OCNC=O + CCOC(C)=O (ethyl acetate) ⇌ CC(=O)OCNC(=O)COC(C)=O + C (methane): -0.292
CC(=O)OCNC(=O)C(Cl)OC(C)=O + Cl (hydrogen chloride) ⇌ CC(=O)OCNC(=O)COC(C)=O + ClCl (chlorine): 1.083